## Calculated enthalpies of homolysis (gas phase, 298.15 K, some bonds left out, ±0.6 kcal/mol)

### c1ccc(-c2cncc(-c3ccccc3)c2)cc1

| bond | radicals formed | enthalpy of homolysis (kcal/mol) |
| --- | --- | --- |
| C-C | [c]1ccccc1 + [c]1cncc(-c2ccccc2)c1 | 118.4 |
| C-H | [c]1ccc(-c2cncc(-c3ccccc3)c2)cc1 + [H] | 113.0 |
| C-H | [c]1cccc(-c2cncc(-c3ccccc3)c2)c1 + [H] | 112.6 |
| C-H | [c]1ccccc1-c1cncc(-c2ccccc2)c1 + [H] | 112.6 |
| C-H | [c]1ncc(-c2ccccc2)cc1-c1ccccc1 + [H] | 106.9 |
| C-H | [c]1c(-c2ccccc2)cncc1-c1ccccc1 + [H] | 112.0 |

### N=C(COc1ccccc1)OCCF

| bond | radicals formed | enthalpy of homolysis (kcal/mol) |
| --- | --- | --- |
| C-C | N=[C]OCCF + [CH2]Oc1ccccc1 | 92.6 |
| C-O | [CH2]C(=N)OCCF + [O]c1ccccc1 | 60.5 |
| C-O | N=C(C[O])OCCF + [c]1ccccc1 | 101.5 |
| C-O | N=[C]COc1ccccc1 + [O]CCF | 101.2 |
| C-O | N=C([O])COc1ccccc1 + [CH2]CF | 84.1 |
| C-C | [CH2]OC(=N)COc1ccccc1 + [CH2]F | 91.3 |
| C-F | [CH2]COC(=N)COc1ccccc1 + [F] | 113.1 |
| N-H | [N]=C(COc1ccccc1)OCCF + [H] | 101.7 |
| C-H | N=C([CH]Oc1ccccc1)OCCF + [H] | 89.8 |
| C-H | N=C(COc1[c]cccc1)OCCF + [H] | 112.8 |
| C-H | N=C(COc1c[c]ccc1)OCCF + [H] | 112.8 |
| C-H | N=C(COc1cc[c]cc1)OCCF + [H] | 113.7 |
| C-H | N=C(COc1ccccc1)O[CH]CF + [H] | 97.8 |
| C-H | N=C(COc1ccccc1)OC[CH]F + [H] | 99.4 |

### NCc1cccc(S(=O)(=O)NCO)c1

| bond | radicals formed | enthalpy of homolysis (kcal/mol) |
| --- | --- | --- |
| C-N | [NH2] + [CH2]c1cccc(S(=O)(=O)NCO)c1 | 73.7 |
| C-C | [CH2]N + O=S(=O)(NCO)c1c[c]ccc1 | 96.4 |
| C-S | NCc1c[c]ccc1 + O=[S](=O)NCO | 87.6 |
| N-S | NCc1cccc([S](=O)=O)c1 + [NH]CO | 75.7 |
| C-N | [NH]S(=O)(=O)c1cccc(CN)c1 + [CH2]O | 92.6 |
| C-O | [CH2]NS(=O)(=O)c1cccc(CN)c1 + [OH] | 95.3 |
| N-H | [NH]Cc1cccc(S(=O)(=O)NCO)c1 + [H] | 100.2 |
| C-H | N[CH]c1cccc(S(=O)(=O)NCO)c1 + [H] | 80.0 |
| C-H | NCc1[c]ccc(S(=O)(=O)NCO)c1 + [H] | 114.0 |
| C-H | NCc1c[c]cc(S(=O)(=O)NCO)c1 + [H] | 113.0 |
| C-H | NCc1cc[c]c(S(=O)(=O)NCO)c1 + [H] | 114.8 |
| N-H | NCc1cccc(S(=O)(=O)[N]CO)c1 + [H] | 105.2 |
| C-H | NCc1cccc(S(=O)(=O)N[CH]O)c1 + [H] | 95.2 |
| O-H | NCc1cccc(S(=O)(=O)NC[O])c1 + [H] | 109.3 |
| C-H | NCc1[c]c(S(=O)(=O)NCO)ccc1 + [H] | 114.4 |

### C=C(C=C[Si](C)(C)C)c1ccc(C)cc1

| bond | radicals formed | enthalpy of homolysis (kcal/mol) |
| --- | --- | --- |
| C-C | C=[C]c1ccc(C)cc1 + [CH]=C[Si](C)(C)C | 104.4 |
| C-Si | [CH]=CC(=C)c1ccc(C)cc1 + C[Si](C)C | 103.5 |
| C-Si | C=C(C=C[Si](C)C)c1ccc(C)cc1 + [CH3] | 90.6 |
| C-C | C=[C]C=C[Si](C)(C)C + Cc1cc[c]cc1 | 105.1 |
| C-C | C=C(C=C[Si](C)(C)C)c1cc[c]cc1 + [CH3] | 103.3 |
| C-H | [CH]=C(C=C[Si](C)(C)C)c1ccc(C)cc1 + [H] | 112.5 |
| C-H | C=C([C]=C[Si](C)(C)C)c1ccc(C)cc1 + [H] | 97.7 |
| C-H | C=C(C=[C][Si](C)(C)C)c1ccc(C)cc1 + [H] | 101.2 |
| C-H | [CH2][Si](C)(C)C=CC(=C)c1ccc(C)cc1 + [H] | 101.3 |
| C-H | C=C(C=C[Si](C)(C)C)c1[c]cc(C)cc1 + [H] | 112.4 |
| C-H | C=C(C=C[Si](C)(C)C)c1c[c]c(C)cc1 + [H] | 112.3 |
| C-H | [CH2]c1ccc(C(=C)C=C[Si](C)(C)C)cc1 + [H] | 89.1 |

### C=C(C)CN(C=O)Cc1ccco1

| bond | radicals formed | enthalpy of homolysis (kcal/mol) |
| --- | --- | --- |
| C-C | C=[C]CN(C=O)Cc1ccco1 + [CH3] | 101.7 |
| C-C | C=[C]C + [CH2]N(C=O)Cc1ccco1 | 93.2 |
| C-N | [CH2]C(=C)C + O=C[N]Cc1ccco1 | 82.6 |
| C-N | C=C(C)C[N]Cc1ccco1 + [CH]=O | 95.5 |
| C-N | C=C(C)C[N]C=O + [CH2]c1ccco1 | 78.7 |
| C-C | [CH2]N(C=O)CC(=C)C + [c]1ccco1 | 104.7 |
| C-H | [CH]=C(C)CN(C=O)Cc1ccco1 + [H] | 112.2 |
| C-H | [CH2]C(=C)CN(C=O)Cc1ccco1 + [H] | 89.2 |
| C-H | C=C(C)[CH]N(C=O)Cc1ccco1 + [H] | 85.5 |
| C-H | C=C(C)CN([C]=O)Cc1ccco1 + [H] | 94.1 |
| C-H | C=C(C)CN([CH]c1ccco1)C=O + [H] | 83.1 |
| C-H | C=C(C)CN(C=O)Cc1[c]cco1 + [H] | 120.1 |
| C-H | C=C(C)CN(C=O)Cc1c[c]co1 + [H] | 120.0 |
| C-H | C=C(C)CN(C=O)Cc1cc[c]o1 + [H] | 119.8 |

### FC(F)c1ccccn1

| bond | radicals formed | enthalpy of homolysis (kcal/mol) |
| --- | --- | --- |
| C-F | [F] + F[CH]c1ccccn1 | 107.9 |
| C-C | F[CH]F + [c]1ccccn1 | 101.6 |
| C-H | F[C](F)c1ccccn1 + [H] | 95.5 |
| C-H | FC(F)c1[c]cccn1 + [H] | 114.5 |
| C-H | FC(F)c1c[c]ccn1 + [H] | 112.5 |
| C-H | FC(F)c1cc[c]cn1 + [H] | 113.7 |
| C-H | FC(F)c1ccc[c]n1 + [H] | 108.4 |

### N#CCN=CCC=O

| bond | radicals formed | enthalpy of homolysis (kcal/mol) |
| --- | --- | --- |
| C-C | [C]#N + [CH2]N=CCC=O | 105.7 |
| C-N | [CH2]C#N + [N]=CCC=O | 65.6 |
| C-C | [CH]=NCC#N + [CH2]C=O | 83.9 |
| C-C | [CH2]C=NCC#N + [CH]=O | 71.9 |
| C-H | N#C[CH]N=CCC=O + [H] | 83.4 |
| C-H | N#CCN=[C]CC=O + [H] | 98.4 |
| C-H | N#CCN=C[CH]C=O + [H] | 86.6 |
| C-H | N#CCN=CC[C]=O + [H] | 89.9 |

### COC(=O)c1ccnn1C(=O)C1(Br)CCN1C(C)C(=O)O

| bond | radicals formed | enthalpy of homolysis (kcal/mol) |
| --- | --- | --- |
| C-O | [CH3] + CC(C(=O)O)N1CCC1(Br)C(=O)n1nccc1C([O])=O | 89.3 |
| C-O | C[O] + CC(C(=O)O)N1CCC1(Br)C(=O)n1nccc1[C]=O | 99.8 |
| C-C | CO[C]=O + CC(C(=O)O)N1CCC1(Br)C(=O)n1[c]ccn1 | 108.9 |
| C-N | COC(=O)C1=CC=N[N]1 + CC(C(=O)O)N1CCC1(Br)[C]=O | 93.8 |
| C-C | COC(=O)c1ccnn1[C]=O + CC(C(=O)O)N1CC[C]1Br | 83.3 |
| C-Br | COC(=O)c1ccnn1C(=O)[C]1CCN1C(C)C(=O)O + [Br] | 48.8 |
| C-N | COC(=O)c1ccnn1C(=O)C1(Br)CC[N]1 + C[CH]C(=O)O | 79.6 |
| C-C | COC(=O)c1ccnn1C(=O)C1(Br)CCN1[CH]C(=O)O + [CH3] | 73.2 |
| C-O | COC(=O)c1ccnn1C(=O)C1(Br)CCN1C(C)[C]=O + [OH] | 109.3 |
| C-H | [CH2]OC(=O)c1ccnn1C(=O)C1(Br)CCN1C(C)C(=O)O + [H] | 99.9 |
| C-H | COC(=O)c1[c]cnn1C(=O)C1(Br)CCN1C(C)C(=O)O + [H] | 121.5 |
| C-H | COC(=O)c1c[c]nn1C(=O)C1(Br)CCN1C(C)C(=O)O + [H] | 117.6 |
| C-H | COC(=O)c1ccnn1C(=O)C1(Br)[CH]CN1C(C)C(=O)O + [H] | 101.5 |
| C-H | COC(=O)c1ccnn1C(=O)C1(Br)C[CH]N1C(C)C(=O)O + [H] | 98.4 |
| C-H | COC(=O)c1ccnn1C(=O)C1(Br)CCN1[C](C)C(=O)O + [H] | 84.1 |
| C-H | [CH2]C(C(=O)O)N1CCC1(Br)C(=O)n1nccc1C(=O)OC + [H] | 102.5 |